Computed isomers (gas phase, 298.15 K):

C9H15NO3 (±1 kJ/mol)

isomer,enthalpy above the lowest of these (kJ/mol)
C=C[C@@H](CO)OC/C=C\NC(C)=O,0
C=C[C@@H](CO)OC/C=C/NC(C)=O,10

C6H4N4O2S (±1 kJ/mol)

isomer,enthalpy above the lowest of these (kJ/mol)
Oc1snnc1/C=C/c1conn1,0
Oc1snnc1/C=C\c1conn1,3

C7H10O3S (±0.9 kJ/mol)

isomer,enthalpy above the lowest of these (kJ/mol)
COC(=O)CC(=O)/C=C/CS,0
COC(=O)CC(=O)/C=C\CS,6

C7H6N6O3S (±1.1 kJ/mol)

isomer,enthalpy above the lowest of these (kJ/mol)
O=S(=O)(C/C=C/c1cnncn1)c1nnno1,0
O=S(=O)(C/C=C\c1cnncn1)c1nnno1,2

C11H12O3 (±3 kJ/mol)

isomer,enthalpy above the lowest of these (kJ/mol)
C=Cc1cccc(OC(C)=O)c1CO,0
COC(=O)c1cccc(O)c1C1CC1,26
O=C[C@@H]1CO[C@H](/C=C/c2ccoc2)C1,150

C3H4N2O3 (±1.5 kJ/mol)

isomer,enthalpy above the lowest of these (kJ/mol)
NC(=O)C(=O)C(N)=O,0
N#CN(CO)C(=O)O,73
COc1onnc1O,321
O=[N+]([O-])C1=NCCO1,422
O=C[C@@H]1N[C@H]1[N+](=O)[O-],464

C7H12N2O4 (±1 kJ/mol)

isomer,enthalpy above the lowest of these (kJ/mol)
COC(=O)CNC(=O)[C@@H](N)[C@@H]1CO1,0
COC(=O)CNC(=O)[C@@H](N)[C@H]1CO1,1

C7H8S2 (±0.8 kJ/mol)

isomer,enthalpy above the lowest of these (kJ/mol)
C#C[C@@H](C=C)S/C=C\S,0
C#C[C@@H](C=C)S/C=C/S,7